One bond to hydrogen stretched or pressed, calculated positions (Å) and forces (eV/Å, ±0.009). Atoms in the order of the SMILES, hydrogens last

molecule        bond    relaxed length (Å)  length (Å)  force on H, away from its neighbour (eV/Å)  energy above the relaxed shape (eV)
Cc1ccc(BCO)cc1  C7–H17  1.100               1.210       -2.452                                      0.151

## Cc1ccc(BCO)cc1

atom  x (Å)   y (Å)   z (Å)   Fx (eV/Å)  Fy (eV/Å)  Fz (eV/Å)
C1    2.157   1.683   -2.366  0.027      0.012      -0.020
C2    1.329   1.059   -1.281  -0.019     -0.013     -0.021
C3    0.282   0.188   -1.592  -0.002     0.002      -0.004
C4    -0.471  -0.410  -0.593  0.004      -0.007     -0.017
C5    -0.203  -0.160  0.765   -0.025     -0.021     -0.020
B6    -0.996  -0.781  1.926   -0.103     0.079      0.084
C7    -2.221  -1.749  1.867   -1.641     0.946      0.964
O8    -2.663  -2.125  0.564   0.012      0.071      0.153
C9    0.854   0.718   1.062   0.013      0.003      0.013
C10   1.604   1.318   0.062   0.025      0.025      0.029
H11   2.473   2.688   -2.090  -0.007     -0.017     -0.004
H12   3.058   1.093   -2.546  -0.016     0.008      0.002
H13   1.604   1.738   -3.302  0.007      -0.001     0.019
H14   0.057   -0.015  -2.632  -0.001     0.002      0.010
H15   -1.279  -1.078  -0.852  0.006      0.009      0.000
H16   -0.659  -0.500  3.041   0.003      -0.022     -0.018
H17   -3.112  -1.210  2.484   1.841      -1.073     -1.214
H18   -1.960  -2.634  2.463   -0.110     0.029      0.047
H19   -3.421  -2.701  0.659   -0.001     -0.021     0.009
H20   1.080   0.931   2.099   0.002      0.000      -0.006
H21   2.409   1.996   0.319   -0.015     -0.012     -0.006